Computed conformers (gas phase, atoms numbered as in the SMILES, hydrogens last, from a machine-learned potential, ±0.4 kJ/mol)

**N[C@](O)(CCCl)c1cccs1**

{"conformer": "1", "shape": "H12-N1-C2-O3 -66°; N1-C2-O3-H14 66°; N1-C2-C4-C5 180°; C2-C4-C5-Cl6 -180°; N1-C2-C7-C8 -146°", "energy_above_the_lowest_kj_per_mol": 0.00}
{"conformer": "2", "shape": "H12-N1-C2-O3 -60°; N1-C2-O3-H14 -160°; N1-C2-C4-C5 -167°; C2-C4-C5-Cl6 -67°; N1-C2-C7-C8 -138°", "energy_above_the_lowest_kj_per_mol": 0.27}
{"conformer": "3", "shape": "H12-N1-C2-O3 53°; N1-C2-O3-H14 62°; N1-C2-C4-C5 179°; C2-C4-C5-Cl6 -179°; N1-C2-C7-C8 38°", "energy_above_the_lowest_kj_per_mol": 1.83}
{"conformer": "4", "shape": "H12-N1-C2-O3 52°; N1-C2-O3-H14 68°; N1-C2-C4-C5 63°; C2-C4-C5-Cl6 178°; N1-C2-C7-C8 -150°", "energy_above_the_lowest_kj_per_mol": 4.49}
{"conformer": "5", "shape": "H12-N1-C2-O3 -75°; N1-C2-O3-H14 -40°; N1-C2-C4-C5 -82°; C2-C4-C5-Cl6 69°; N1-C2-C7-C8 30°", "energy_above_the_lowest_kj_per_mol": 5.14}

**O=[N+]([O-])[C@](O)([C@H]1CCCCS1)[C@@H]1C[C@H]2CSCO[C@H]2O1**

{"conformer": "1", "shape": "O1-N2-C4-O5 158°; N2-C4-O5-H21 71°; N2-C4-C6-C7 60°; N2-C4-C12-C13 49°; hydrogen bond O5-H···O20 2.07 Å", "energy_above_the_lowest_kj_per_mol": 0.00}
{"conformer": "2", "shape": "O1-N2-C4-O5 -27°; N2-C4-O5-H21 71°; N2-C4-C6-C7 66°; N2-C4-C12-C13 50°; hydrogen bond O5-H···O20 2.11 Å", "energy_above_the_lowest_kj_per_mol": 0.55}
{"conformer": "3", "shape": "O1-N2-C4-O5 -16°; N2-C4-O5-H21 59°; N2-C4-C6-C7 63°; N2-C4-C12-C13 66°", "energy_above_the_lowest_kj_per_mol": 2.47}
{"conformer": "4", "shape": "O1-N2-C4-O5 24°; N2-C4-O5-H21 -65°; N2-C4-C6-C7 -62°; N2-C4-C12-C13 -69°", "energy_above_the_lowest_kj_per_mol": 11.16}
{"conformer": "5", "shape": "O1-N2-C4-O5 -26°; N2-C4-O5-H21 73°; N2-C4-C6-C7 59°; N2-C4-C12-C13 47°; hydrogen bond O5-H···O20 2.08 Å", "energy_above_the_lowest_kj_per_mol": 11.82}

**O=[N+]([O-])[C@](O)([C@H]1CCCCS1)[C@@H]1C[C@@H]2CSCO[C@@H]2O1**

{"conformer": "1", "shape": "O1-N2-C4-O5 -17°; N2-C4-O5-H21 60°; N2-C4-C6-C7 64°; N2-C4-C12-C13 65°", "energy_above_the_lowest_kj_per_mol": 0.00}
{"conformer": "2", "shape": "O1-N2-C4-O5 -161°; N2-C4-O5-H21 -75°; N2-C4-C6-C7 -67°; N2-C4-C12-C13 -70°", "energy_above_the_lowest_kj_per_mol": 2.06}
{"conformer": "3", "shape": "O1-N2-C4-O5 -153°; N2-C4-O5-H21 121°; N2-C4-C6-C7 178°; N2-C4-C12-C13 -52°; hydrogen bond O5-H···O18 1.83 Å", "energy_above_the_lowest_kj_per_mol": 14.21}
{"conformer": "4", "shape": "O1-N2-C4-O5 -18°; N2-C4-O5-H21 61°; N2-C4-C6-C7 59°; N2-C4-C12-C13 60°", "energy_above_the_lowest_kj_per_mol": 18.24}
{"conformer": "5", "shape": "O1-N2-C4-O5 -178°; N2-C4-O5-H21 137°; N2-C4-C6-C7 -63°; N2-C4-C12-C13 -61°; hydrogen bond O5-H···O18 1.85 Å", "energy_above_the_lowest_kj_per_mol": 18.84}

**O=[N+]([O-])[C@](O)([C@H]1C[C@@H]2CSCO[C@@H]2O1)[C@H]1CCCCS1**

{"conformer": "1", "shape": "O1-N2-C4-O5 -160°; N2-C4-O5-H21 -62°; N2-C4-C6-C7 -53°; N2-C4-C15-C16 179°", "energy_above_the_lowest_kj_per_mol": 0.00}
{"conformer": "2", "shape": "O1-N2-C4-O5 -6°; N2-C4-O5-H21 62°; N2-C4-C6-C7 58°; N2-C4-C15-C16 168°", "energy_above_the_lowest_kj_per_mol": 2.79}
{"conformer": "3", "shape": "O1-N2-C4-O5 16°; N2-C4-O5-H21 -45°; N2-C4-C6-C7 -67°; N2-C4-C15-C16 175°", "energy_above_the_lowest_kj_per_mol": 6.44}
{"conformer": "4", "shape": "O1-N2-C4-O5 -154°; N2-C4-O5-H21 -74°; N2-C4-C6-C7 -38°; N2-C4-C15-C16 -52°; hydrogen bond O5-H···O14 1.99 Å", "energy_above_the_lowest_kj_per_mol": 8.14}
{"conformer": "5", "shape": "O1-N2-C4-O5 -17°; N2-C4-O5-H21 23°; N2-C4-C6-C7 61°; N2-C4-C15-C16 -57°; hydrogen bond O5-H···O1 1.95 Å", "energy_above_the_lowest_kj_per_mol": 9.95}